Calculated bond lengths and angles (gas phase, atoms numbered as in the SMILES, hydrogens last):

C#C[C@@H]1c2nonc2[C@](CN)(OC)[C@H]1C(=O)OC:

bond: length (Å)
- C1#C2: 1.204
- C2-C3: 1.458
- C3-C4: 1.498
- C4:N5: 1.296
- N5:O6: 1.384
- O6:N7: 1.386
- N7:C8: 1.299
- C8-C9: 1.503
- C9-C10: 1.537
- C10-N11: 1.445
- C9-O12: 1.402
- O12-C13: 1.418
- C9-C14: 1.583
- C14-C15: 1.509
- C15=O16: 1.205
- C15-O17: 1.335
- O17-C18: 1.435
- C14-C3: 1.558
- C8:C4: 1.407

angle: value (degrees)
- C1-C2-C3: 178.5
- C2-C3-C4: 115.5
- C2-C3-C14: 112.9
- C4-C3-C14: 101.0
- C3-C4-N5: 137.6
- C3-C4-C8: 112.2
- N5-C4-C8: 110.2
- C4-N5-O6: 104.1
- N5-O6-N7: 111.8
- O6-N7-C8: 104.1
- N7-C8-C9: 137.7
- N7-C8-C4: 109.8
- C9-C8-C4: 112.4
- C8-C9-C10: 110.0

NC[C@@H]1CCCCC[C@@H]1CN[C@@H]1CCc2cncnc21:

bond: length (Å)
- N1-C2: 1.467
- C2-C3: 1.531
- C3-C4: 1.538
- C4-C5: 1.528
- C5-C6: 1.524
- C6-C7: 1.527
- C7-C8: 1.529
- C8-C9: 1.533
- C9-C10: 1.531
- C10-N11: 1.460
- N11-C12: 1.461
- C12-C13: 1.539
- C13-C14: 1.543
- C14-C15: 1.502
- C15:C16: 1.381
- C16:N17: 1.341
- N17:C18: 1.331
- C18:N19: 1.339
- N19:C20: 1.327
- C9-C3: 1.544
- C20-C12: 1.506
- C20:C15: 1.391

angle: value (degrees)
- N1-C2-C3: 112.6
- C2-C3-C4: 111.5
- C2-C3-C9: 112.9
- C4-C3-C9: 115.6
- C3-C4-C5: 113.1
- C4-C5-C6: 115.5
- C5-C6-C7: 115.6
- C6-C7-C8: 113.4
- C7-C8-C9: 117.2
- C8-C9-C10: 108.3
- C8-C9-C3: 114.0
- C10-C9-C3: 116.2
- C9-C10-N11: 113.3
- C10-N11-C12: 112.4

NC[C@@H]1CCCCC[C@H]1CN[C@H]1CCc2cncnc21:

bond: length (Å)
- N1-C2: 1.462
- C2-C3: 1.528
- C3-C4: 1.531
- C4-C5: 1.532
- C5-C6: 1.526
- C6-C7: 1.524
- C7-C8: 1.528
- C8-C9: 1.531
- C9-C10: 1.528
- C10-N11: 1.459
- N11-C12: 1.461
- C12-C13: 1.536
- C13-C14: 1.543
- C14-C15: 1.501
- C15:C16: 1.380
- C16:N17: 1.341
- N17:C18: 1.330
- C18:N19: 1.341
- N19:C20: 1.327
- C9-C3: 1.541
- C20-C12: 1.511
- C20:C15: 1.393

angle: value (degrees)
- N1-C2-C3: 112.2
- C2-C3-C4: 111.3
- C2-C3-C9: 108.8
- C4-C3-C9: 115.0
- C3-C4-C5: 115.9
- C4-C5-C6: 113.0
- C5-C6-C7: 115.0
- C6-C7-C8: 115.7
- C7-C8-C9: 114.5
- C8-C9-C10: 109.6
- C8-C9-C3: 115.9
- C10-C9-C3: 109.1
- C9-C10-N11: 110.8
- C10-N11-C12: 114.1

CC(C)/C=C/C=N/c1ccco1:

bond: length (Å)
- C1-C2: 1.528
- C2-C3: 1.528
- C2-C4: 1.495
- C4=C5: 1.341
- C5-C6: 1.447
- C6=N7: 1.286
- N7-C8: 1.370
- C8:C9: 1.362
- C9:C10: 1.428
- C10:C11: 1.356
- C11:O12: 1.360
- O12:C8: 1.371

angle: value (degrees)
- C1-C2-C3: 110.4
- C1-C2-C4: 110.3
- C3-C2-C4: 110.3
- C2-C4-C5: 125.3
- C4-C5-C6: 122.0
- C5-C6-N7: 120.6
- C6-N7-C8: 119.4
- N7-C8-C9: 129.2
- N7-C8-O12: 120.9
- C9-C8-O12: 110.0
- C8-C9-C10: 106.5
- C9-C10-C11: 106.1
- C10-C11-O12: 110.9
- C11-O12-C8: 106.6

CC(C)/C=C/C=N\c1ccco1:

bond: length (Å)
- C1-C2: 1.528
- C2-C3: 1.529
- C2-C4: 1.495
- C4=C5: 1.342
- C5-C6: 1.456
- C6=N7: 1.286
- N7-C8: 1.365
- C8:C9: 1.365
- C9:C10: 1.425
- C10:C11: 1.356
- C11:O12: 1.359
- O12:C8: 1.376

angle: value (degrees)
- C1-C2-C3: 110.5
- C1-C2-C4: 110.3
- C3-C2-C4: 110.1
- C2-C4-C5: 125.3
- C4-C5-C6: 119.8
- C5-C6-N7: 131.1
- C6-N7-C8: 125.9
- N7-C8-C9: 127.2
- N7-C8-O12: 123.4
- C9-C8-O12: 109.4
- C8-C9-C10: 106.8
- C9-C10-C11: 106.0
- C10-C11-O12: 110.9
- C11-O12-C8: 106.7